## Bond dissociation enthalpies, computed (isolated molecules, 298.15 K, some bonds left out, from a machine-learned potential, ±0.5 kcal/mol)

### CSCOCC(=O)O

{"bond": "C-S", "radicals_formed": "C[S] + [CH2]OCC(=O)O", "bond_dissociation_enthalpy_kcal_per_mol": 72.9}
{"bond": "C-S", "radicals_formed": "[CH3] + O=C(O)COC[S]", "bond_dissociation_enthalpy_kcal_per_mol": 74.3}
{"bond": "C-O", "radicals_formed": "CSC[O] + [CH2]C(=O)O", "bond_dissociation_enthalpy_kcal_per_mol": 78.9}
{"bond": "C-O", "radicals_formed": "[CH2]SC + [O]CC(=O)O", "bond_dissociation_enthalpy_kcal_per_mol": 80.9}
{"bond": "C-C", "radicals_formed": "[CH2]OCSC + O=[C]O", "bond_dissociation_enthalpy_kcal_per_mol": 88.1}
{"bond": "C-H", "radicals_formed": "CSCO[CH]C(=O)O + [H]", "bond_dissociation_enthalpy_kcal_per_mol": 89.0}
{"bond": "C-H", "radicals_formed": "CS[CH]OCC(=O)O + [H]", "bond_dissociation_enthalpy_kcal_per_mol": 94.5}
{"bond": "C-H", "radicals_formed": "[CH2]SCOCC(=O)O + [H]", "bond_dissociation_enthalpy_kcal_per_mol": 94.8}
{"bond": "C-O", "radicals_formed": "CSCOC[C]=O + [OH]", "bond_dissociation_enthalpy_kcal_per_mol": 108.6}
{"bond": "O-H", "radicals_formed": "CSCOCC([O])=O + [H]", "bond_dissociation_enthalpy_kcal_per_mol": 110.8}

### CSCOCC(C)C

{"bond": "C-S", "radicals_formed": "C[S] + [CH2]OCC(C)C", "bond_dissociation_enthalpy_kcal_per_mol": 71.3}
{"bond": "C-S", "radicals_formed": "[CH3] + CC(C)COC[S]", "bond_dissociation_enthalpy_kcal_per_mol": 74.3}
{"bond": "C-O", "radicals_formed": "[CH2]SC + CC(C)C[O]", "bond_dissociation_enthalpy_kcal_per_mol": 79.4}
{"bond": "C-O", "radicals_formed": "CSC[O] + [CH2]C(C)C", "bond_dissociation_enthalpy_kcal_per_mol": 85.8}
{"bond": "C-C", "radicals_formed": "[CH2]OCSC + C[CH]C", "bond_dissociation_enthalpy_kcal_per_mol": 86.4}
{"bond": "C-C", "radicals_formed": "C[CH]COCSC + [CH3]", "bond_dissociation_enthalpy_kcal_per_mol": 89.9}
{"bond": "C-H", "radicals_formed": "CS[CH]OCC(C)C + [H]", "bond_dissociation_enthalpy_kcal_per_mol": 93.4}
{"bond": "C-H", "radicals_formed": "[CH2]SCOCC(C)C + [H]", "bond_dissociation_enthalpy_kcal_per_mol": 94.5}
{"bond": "C-H", "radicals_formed": "CSCO[CH]C(C)C + [H]", "bond_dissociation_enthalpy_kcal_per_mol": 96.1}
{"bond": "C-H", "radicals_formed": "CSCOC[C](C)C + [H]", "bond_dissociation_enthalpy_kcal_per_mol": 97.8}
{"bond": "C-H", "radicals_formed": "[CH2]C(C)COCSC + [H]", "bond_dissociation_enthalpy_kcal_per_mol": 102.1}

### CSCOCC(F)(F)F

{"bond": "C-S", "radicals_formed": "C[S] + [CH2]OCC(F)(F)F", "bond_dissociation_enthalpy_kcal_per_mol": 72.6}
{"bond": "C-S", "radicals_formed": "[CH3] + FC(F)(F)COC[S]", "bond_dissociation_enthalpy_kcal_per_mol": 74.7}
{"bond": "C-O", "radicals_formed": "[CH2]SC + [O]CC(F)(F)F", "bond_dissociation_enthalpy_kcal_per_mol": 80.4}
{"bond": "C-O", "radicals_formed": "CSC[O] + [CH2]C(F)(F)F", "bond_dissociation_enthalpy_kcal_per_mol": 84.5}
{"bond": "C-H", "radicals_formed": "CS[CH]OCC(F)(F)F + [H]", "bond_dissociation_enthalpy_kcal_per_mol": 94.7}
{"bond": "C-H", "radicals_formed": "[CH2]SCOCC(F)(F)F + [H]", "bond_dissociation_enthalpy_kcal_per_mol": 95.2}
{"bond": "C-C", "radicals_formed": "[CH2]OCSC + F[C](F)F", "bond_dissociation_enthalpy_kcal_per_mol": 95.3}
{"bond": "C-H", "radicals_formed": "CSCO[CH]C(F)(F)F + [H]", "bond_dissociation_enthalpy_kcal_per_mol": 96.7}
{"bond": "C-F", "radicals_formed": "CSCOC[C](F)F + [F]", "bond_dissociation_enthalpy_kcal_per_mol": 127.1}

### CSCOCCN

{"bond": "C-S", "radicals_formed": "C[S] + [CH2]OCCN", "bond_dissociation_enthalpy_kcal_per_mol": 71.1}
{"bond": "C-S", "radicals_formed": "[CH3] + NCCOC[S]", "bond_dissociation_enthalpy_kcal_per_mol": 73.9}
{"bond": "C-O", "radicals_formed": "[CH2]SC + NCC[O]", "bond_dissociation_enthalpy_kcal_per_mol": 79.4}
{"bond": "C-C", "radicals_formed": "[CH2]OCSC + [CH2]N", "bond_dissociation_enthalpy_kcal_per_mol": 80.9}
{"bond": "C-O", "radicals_formed": "CSC[O] + [CH2]CN", "bond_dissociation_enthalpy_kcal_per_mol": 86.0}
{"bond": "C-N", "radicals_formed": "[CH2]COCSC + [NH2]", "bond_dissociation_enthalpy_kcal_per_mol": 87.0}
{"bond": "C-H", "radicals_formed": "CSCOC[CH]N + [H]", "bond_dissociation_enthalpy_kcal_per_mol": 92.9}
{"bond": "C-H", "radicals_formed": "CS[CH]OCCN + [H]", "bond_dissociation_enthalpy_kcal_per_mol": 93.7}
{"bond": "C-H", "radicals_formed": "[CH2]SCOCCN + [H]", "bond_dissociation_enthalpy_kcal_per_mol": 94.3}
{"bond": "C-H", "radicals_formed": "CSCO[CH]CN + [H]", "bond_dissociation_enthalpy_kcal_per_mol": 96.4}
{"bond": "N-H", "radicals_formed": "CSCOCC[NH] + [H]", "bond_dissociation_enthalpy_kcal_per_mol": 100.7}

### CSCOCCO

{"bond": "C-S", "radicals_formed": "C[S] + [CH2]OCCO", "bond_dissociation_enthalpy_kcal_per_mol": 71.5}
{"bond": "C-S", "radicals_formed": "[CH3] + OCCOC[S]", "bond_dissociation_enthalpy_kcal_per_mol": 74.3}
{"bond": "C-O", "radicals_formed": "[CH2]SC + [O]CCO", "bond_dissociation_enthalpy_kcal_per_mol": 79.9}
{"bond": "C-C", "radicals_formed": "[CH2]OCSC + [CH2]O", "bond_dissociation_enthalpy_kcal_per_mol": 85.8}
{"bond": "C-O", "radicals_formed": "CSC[O] + [CH2]CO", "bond_dissociation_enthalpy_kcal_per_mol": 86.6}
{"bond": "C-H", "radicals_formed": "CS[CH]OCCO + [H]", "bond_dissociation_enthalpy_kcal_per_mol": 94.0}
{"bond": "C-H", "radicals_formed": "[CH2]SCOCCO + [H]", "bond_dissociation_enthalpy_kcal_per_mol": 94.7}
{"bond": "C-H", "radicals_formed": "CSCOC[CH]O + [H]", "bond_dissociation_enthalpy_kcal_per_mol": 95.3}
{"bond": "C-O", "radicals_formed": "[CH2]COCSC + [OH]", "bond_dissociation_enthalpy_kcal_per_mol": 96.2}
{"bond": "C-H", "radicals_formed": "CSCO[CH]CO + [H]", "bond_dissociation_enthalpy_kcal_per_mol": 97.4}
{"bond": "O-H", "radicals_formed": "CSCOCC[O] + [H]", "bond_dissociation_enthalpy_kcal_per_mol": 107.0}

### CSCOCF

{"bond": "C-S", "radicals_formed": "C[S] + [CH2]OCF", "bond_dissociation_enthalpy_kcal_per_mol": 72.6}
{"bond": "C-S", "radicals_formed": "[CH3] + FCOC[S]", "bond_dissociation_enthalpy_kcal_per_mol": 74.3}
{"bond": "C-O", "radicals_formed": "[CH2]SC + [O]CF", "bond_dissociation_enthalpy_kcal_per_mol": 77.3}
{"bond": "C-O", "radicals_formed": "CSC[O] + [CH2]F", "bond_dissociation_enthalpy_kcal_per_mol": 92.8}
{"bond": "C-H", "radicals_formed": "CS[CH]OCF + [H]", "bond_dissociation_enthalpy_kcal_per_mol": 94.9}
{"bond": "C-H", "radicals_formed": "[CH2]SCOCF + [H]", "bond_dissociation_enthalpy_kcal_per_mol": 95.0}
{"bond": "C-H", "radicals_formed": "CSCO[CH]F + [H]", "bond_dissociation_enthalpy_kcal_per_mol": 100.2}
{"bond": "C-F", "radicals_formed": "[CH2]OCSC + [F]", "bond_dissociation_enthalpy_kcal_per_mol": 116.2}

### CSCOCN(C)C

{"bond": "C-S", "radicals_formed": "C[S] + [CH2]OCN(C)C", "bond_dissociation_enthalpy_kcal_per_mol": 71.0}
{"bond": "C-S", "radicals_formed": "[CH3] + CN(C)COC[S]", "bond_dissociation_enthalpy_kcal_per_mol": 73.9}
{"bond": "C-O", "radicals_formed": "[CH2]SC + CN(C)C[O]", "bond_dissociation_enthalpy_kcal_per_mol": 78.9}
{"bond": "C-N", "radicals_formed": "C[N]COCSC + [CH3]", "bond_dissociation_enthalpy_kcal_per_mol": 79.7}
{"bond": "C-O", "radicals_formed": "CSC[O] + [CH2]N(C)C", "bond_dissociation_enthalpy_kcal_per_mol": 80.8}
{"bond": "C-N", "radicals_formed": "[CH2]OCSC + C[N]C", "bond_dissociation_enthalpy_kcal_per_mol": 81.3}
{"bond": "C-H", "radicals_formed": "[CH2]N(C)COCSC + [H]", "bond_dissociation_enthalpy_kcal_per_mol": 92.4}
{"bond": "C-H", "radicals_formed": "CS[CH]OCN(C)C + [H]", "bond_dissociation_enthalpy_kcal_per_mol": 93.1}
{"bond": "C-H", "radicals_formed": "CSCO[CH]N(C)C + [H]", "bond_dissociation_enthalpy_kcal_per_mol": 93.8}
{"bond": "C-H", "radicals_formed": "[CH2]SCOCN(C)C + [H]", "bond_dissociation_enthalpy_kcal_per_mol": 94.5}

### CSCOCNC(C)=O

{"bond": "C-S", "radicals_formed": "C[S] + [CH2]OCNC(C)=O", "bond_dissociation_enthalpy_kcal_per_mol": 72.7}
{"bond": "C-O", "radicals_formed": "[CH2]SC + CC(=O)NC[O]", "bond_dissociation_enthalpy_kcal_per_mol": 79.7}
{"bond": "C-O", "radicals_formed": "CSC[O] + [CH2]NC(C)=O", "bond_dissociation_enthalpy_kcal_per_mol": 81.5}
{"bond": "C-C", "radicals_formed": "CSCOCN[C]=O + [CH3]", "bond_dissociation_enthalpy_kcal_per_mol": 88.7}
{"bond": "C-H", "radicals_formed": "CS[CH]OCNC(C)=O + [H]", "bond_dissociation_enthalpy_kcal_per_mol": 93.4}
{"bond": "C-H", "radicals_formed": "[CH2]SCOCNC(C)=O + [H]", "bond_dissociation_enthalpy_kcal_per_mol": 94.4}
{"bond": "C-H", "radicals_formed": "CSCO[CH]NC(C)=O + [H]", "bond_dissociation_enthalpy_kcal_per_mol": 95.2}
{"bond": "C-N", "radicals_formed": "CSCOC[NH] + C[C]=O", "bond_dissociation_enthalpy_kcal_per_mol": 95.9}
{"bond": "C-N", "radicals_formed": "[CH2]OCSC + CC([NH])=O", "bond_dissociation_enthalpy_kcal_per_mol": 96.2}
{"bond": "C-H", "radicals_formed": "[CH2]C(=O)NCOCSC + [H]", "bond_dissociation_enthalpy_kcal_per_mol": 98.9}
{"bond": "N-H", "radicals_formed": "CSCOC[N]C(C)=O + [H]", "bond_dissociation_enthalpy_kcal_per_mol": 109.8}